Conformers of C#C[C@]1(CC[C@H]2CCCC[C@H]2N(C)C)CCCC[C@@H]1C=C (calculated, isolated molecules, atoms numbered as in the SMILES, hydrogens last, ±0.004 eV)

conformer: shape, relative energy (eV)
- 1: C2-C3-C4-C5 -62°; C3-C4-C5-C6 178°; C4-C5-C6-C7 152°; C10-C11-N12-C13 -167°; C18-C19-C20-C21 -123°; C2 on C3 equatorial; C4 on C3 axial; C20 on C19 axial; C5 on C6 axial; N12 on C11 equatorial, 0.000
- 2: C2-C3-C4-C5 58°; C3-C4-C5-C6 175°; C4-C5-C6-C7 154°; C10-C11-N12-C13 -172°; C18-C19-C20-C21 14°, 0.089
- 3: C2-C3-C4-C5 -65°; C3-C4-C5-C6 169°; C4-C5-C6-C7 71°; C10-C11-N12-C13 178°; C18-C19-C20-C21 -123°, 0.168
- 4: C2-C3-C4-C5 62°; C3-C4-C5-C6 178°; C4-C5-C6-C7 65°; C10-C11-N12-C13 -75°; C18-C19-C20-C21 111°, 0.201
- 5: C2-C3-C4-C5 -66°; C3-C4-C5-C6 168°; C4-C5-C6-C7 59°; C10-C11-N12-C13 -88°; C18-C19-C20-C21 -123°, 0.246